**Bonds broken and formed, calculated (gas phase, 298.15 K, bond dissociation enthalpies in kJ/mol, machine-learned potential, ±2 kJ/mol)**

CC(=O)N1CCCSC1 + hydrogen chloride, Cl → CC(=O)N1CCC(Cl)SC1 + hydrogen, [H][H]
Broken: C-H in CC(=O)N1CCCSC1 392, Cl-H in hydrogen chloride, Cl 431
Formed: C-Cl in CC(=O)N1CCC(Cl)SC1 327, H-H in hydrogen, [H][H] 435
ΔH = 823 - 762 = 61 kJ/mol

C#CCC1C=CC=CC1=O + hydrogen fluoride, F → O=C1C=CC=CC1F + propyne, C#CC
Broken: C-C in C#CCC1C=CC=CC1=O 199, F-H in hydrogen fluoride, F 570
Formed: C-F in O=C1C=CC=CC1F 320, C-H in propyne, C#CC 383
ΔH = 769 - 703 = 66 kJ/mol

C#CC=CC1CC1OC(C)=O + bromine, BrBr → CC(=O)OC1CC1Br + C#CC=CBr
Broken: C-C in C#CC=CC1CC1OC(C)=O 476, Br-Br in bromine, BrBr 192
Formed: C-Br in CC(=O)OC1CC1Br 321, C-Br in C#CC=CBr 342
ΔH = 668 - 663 = 5 kJ/mol